Electron affinities of radicals, calculated (isolated molecules, 298.15 K, from a machine-learned potential, ±0.5 kcal/mol)

{"radical": "[O]CC1CCN(C2CC2)CC1", "anion": "[O-]CC1CCN(C2CC2)CC1", "electron_affinity_kcal_per_mol": 44.3}
{"radical": "[CH2]C(=O)c1cscc1C(=O)OC", "anion": "[CH2-]C(=O)c1cscc1C(=O)OC", "electron_affinity_kcal_per_mol": 51.7}
{"radical": "C=CC1=C(C)C=N[N]1", "anion": "C=Cc1[n-]ncc1C", "electron_affinity_kcal_per_mol": 63.8}